# Geometry and vibrations, computed (isolated molecules, Å, at the energy minimum)

## NN[C@@H]1[C@H](F)[C@H]1C(F)(F)F, C4H6F4N2

Frequencies (harmonic, cm-1): 51, 77, 136, 141, 218, 265, 308, 334, 357, 403, 455, 562, 574, 637, 694, 824, 865, 880, 935, 974, 1029, 1058, 1122, 1129, 1173, 1185, 1192, 1206, 1249, 1281, 1319, 1374, 1389, 1488, 1532, 1686, 3091, 3204, 3210, 3442, 3551, 3568
Zero-point energy: 3.110 eV
Entropy at 298.15 K (vibrations below 60 cm^-1 counted as 60): 406.7 J/(mol K)
Rotational constants (GHz): 2.361, 0.789, 0.687

16
NN[C@@H]1[C@H](F)[C@H]1C(F)(F)F C4H6F4N2
N -0.9386 -0.7678 2.4905
N -0.5803 0.2699 1.5835
C -0.4096 -0.1728 0.2377
C 0.9372 -0.7005 -0.1404
F 1.8959 -0.7747 0.8164
C 0.5359 0.6588 -0.6013
C 0.2518 0.9027 -2.0406
F -0.2911 -0.1752 -2.6281
F -0.6053 1.9162 -2.2098
F 1.3613 1.2070 -2.7200
H -0.0816 -1.2335 2.7570
H -1.5309 -1.4565 2.0353
H -1.2953 0.9804 1.6361
H -1.2500 -0.6350 -0.2763
H 1.0028 -1.5052 -0.8568
H 0.9977 1.4860 -0.0833

## NN[C@@H]1[C@@]23CC[C@H]2CN[C@@H](OC(F)(F)F)CC[C@H]3CNC[C@@]1(N)Cl, C14H25ClF3N5O

Frequencies (harmonic, cm-1): 16, 33, 47, 66, 74, 102, 118, 140, 172, 175, 192, 212, 221, 224, 231, 239, 258, 278, 290, 308, 331, 345, 354, 368, 388, 412, 422, 434, 440, 454, 462, 477, 490, 520, 526, 550, 571, 590, 626, 636, 670, 673, 684, 715, 733, 765, 797, 816, 817, 849, 874, 881, 903, 918, 942, 947, 962, 964, 984, 1002, 1019, 1024, 1034, 1047, 1064, 1068, 1088, 1102, 1112, 1132, 1141, 1158, 1174, 1179, 1188, 1200, 1205, 1216, 1232, 1238, 1246, 1252, 1265, 1271, 1275, 1282, 1300, 1310, 1315, 1320, 1322, 1337, 1344, 1351, 1358, 1372, 1378, 1387, 1396, 1403, 1409, 1421, 1427, 1441, 1478, 1480, 1484, 1492, 1499, 1505, 1509, 1514, 1518, 1531, 1678, 1698, 2982, 2986, 3026, 3027, 3028, 3033, 3039, 3053, 3075, 3078, 3081, 3089, 3102, 3109, 3121, 3131, 3144, 3147, 3455, 3499, 3505, 3536, 3546, 3572, 3600
Zero-point energy: 11.335 eV
Entropy at 298.15 K (vibrations below 60 cm^-1 counted as 60): 643.2 J/(mol K)
Rotational constants (GHz): 0.414, 0.131, 0.125

49
NN[C@@H]1[C@@]23CC[C@H]2CN[C@@H](OC(F)(F)F)CC[C@H]3CNC[C@@]1(N)Cl C14H25ClF3N5O
N 2.3780 2.0220 1.7790
N 1.1099 1.3256 1.8162
C 1.1057 0.1330 0.9765
C -0.3304 -0.3772 0.7231
C -1.0791 -0.7228 2.0529
C -1.7369 0.6781 2.0515
C -1.3848 0.7723 0.5583
C -1.0500 2.0731 -0.1417
N -0.3708 1.7597 -1.4022
C -1.1349 0.9695 -2.3289
O -1.4363 1.7295 -3.5364
C -2.6540 2.2684 -3.6006
F -2.9242 3.0804 -2.5673
F -2.7463 2.9752 -4.7134
F -3.6252 1.3441 -3.6119
C -0.4079 -0.2728 -2.8104
C 0.3400 -1.0546 -1.7270
C -0.4211 -1.4178 -0.4299
C -0.0466 -2.8424 -0.0137
N 1.3389 -3.0788 0.3349
C 1.7553 -2.4380 1.5485
C 2.1185 -0.9450 1.5391
N 2.5136 -0.6321 2.8559
Cl 3.6147 -0.8667 0.3537
H 3.0211 1.5271 1.1675
H 2.2038 2.9158 1.3374
H 0.9928 1.0374 2.7795
H 1.4809 0.4712 0.0171
H -1.8181 -1.5097 1.9016
H -0.4627 -0.9822 2.9128
H -2.7939 0.7212 2.3058
H -1.1918 1.3996 2.6523
H -2.2210 0.3042 0.0323
H -0.3650 2.6543 0.4683
H -1.9703 2.6534 -0.2861
H -0.0063 2.5813 -1.8611
H -2.0824 0.6880 -1.8730
H 0.3115 0.0377 -3.5708
H -1.1395 -0.9127 -3.3088
H 0.6517 -1.9904 -2.1995
H 1.2639 -0.5303 -1.4970
H -1.4896 -1.4772 -0.6737
H -0.6499 -3.1488 0.8438
H -0.3066 -3.5127 -0.8351
H 1.9711 -2.8640 -0.4252
H 2.6438 -2.9477 1.9295
H 0.9663 -2.5679 2.2910
H 2.9138 0.2921 2.9586
H 3.1503 -1.3226 3.2268

## NN[C@@H]1[C@@H](N)[C@@H](Cl)CC[C@H](NC(=O)[C@H](F)Br)[C@]1(O)CF, C10H18BrClF2N4O2

Frequencies (harmonic, cm-1): 11, 25, 44, 59, 67, 78, 98, 122, 144, 154, 182, 201, 203, 217, 228, 253, 256, 269, 282, 293, 304, 308, 350, 371, 379, 386, 428, 476, 519, 522, 548, 572, 634, 645, 695, 716, 722, 738, 796, 800, 827, 851, 875, 880, 898, 941, 967, 982, 1003, 1016, 1032, 1045, 1062, 1089, 1108, 1121, 1129, 1157, 1176, 1176, 1207, 1218, 1222, 1231, 1252, 1278, 1294, 1298, 1303, 1312, 1330, 1339, 1353, 1364, 1378, 1381, 1404, 1409, 1412, 1424, 1451, 1490, 1495, 1509, 1514, 1533, 1578, 1658, 1674, 1760, 2986, 3044, 3057, 3068, 3072, 3079, 3095, 3124, 3134, 3137, 3165, 3462, 3475, 3482, 3490, 3544, 3560, 3581
Zero-point energy: 8.373 eV
Entropy at 298.15 K (vibrations below 60 cm^-1 counted as 60): 630.5 J/(mol K)
Rotational constants (GHz): 0.350, 0.165, 0.148

38
NN[C@@H]1[C@@H](N)[C@@H](Cl)CC[C@H](NC(=O)[C@H](F)Br)[C@]1(O)CF C10H18BrClF2N4O2
N 0.0670 -0.9314 3.0073
N 0.1934 -1.0474 1.5840
C 1.0982 -0.0123 1.0648
C 0.5525 1.3831 1.4188
N 1.5010 2.4181 0.9761
C -0.8426 1.6562 0.8748
Cl -1.6010 2.9260 1.9176
C -0.9844 2.1304 -0.5700
C -0.1363 1.4310 -1.6390
C 0.2160 -0.0351 -1.4079
N -0.9364 -0.8291 -1.0096
C -1.7551 -1.3818 -1.9178
O -1.6916 -1.2335 -3.1239
C -2.8194 -2.2931 -1.3229
F -3.1703 -1.9102 -0.0622
Br -2.0995 -4.0914 -1.2411
C 1.3969 -0.2608 -0.4305
O 2.4780 0.5625 -0.8138
C 1.8777 -1.6886 -0.6635
F 2.6999 -2.1207 0.3716
H -0.8085 -1.3612 3.2704
H 0.8151 -1.4380 3.4691
H 0.6061 -1.9472 1.3648
H 2.0785 -0.0825 1.5546
H 0.4464 1.3731 2.5028
H 1.0507 3.3243 1.0443
H 2.2835 2.4512 1.6191
H -1.4491 0.7745 1.0559
H -2.0419 2.0410 -0.8175
H -0.7579 3.1957 -0.6058
H 0.7960 1.9692 -1.7928
H -0.6823 1.4823 -2.5809
H 0.5490 -0.4277 -2.3725
H -1.0528 -1.0421 -0.0251
H -3.6974 -2.3299 -1.9573
H 2.3116 1.4380 -0.4203
H 2.4602 -1.7002 -1.5822
H 1.0490 -2.3925 -0.7398

## NN[C@@H]1[C@@H](N)[C@H](Cl)CC[C@@H](NC(=O)[C@@H](F)Br)[C@]1(O)CF, C10H18BrClF2N4O2

Frequencies (harmonic, cm-1): 27, 29, 47, 69, 75, 98, 130, 145, 154, 172, 192, 198, 204, 217, 244, 258, 271, 298, 309, 315, 327, 346, 366, 381, 390, 396, 449, 476, 499, 514, 523, 535, 571, 621, 630, 642, 695, 724, 774, 790, 796, 815, 852, 896, 919, 932, 953, 971, 999, 1038, 1049, 1052, 1079, 1094, 1112, 1121, 1127, 1150, 1157, 1163, 1175, 1213, 1218, 1226, 1232, 1247, 1281, 1286, 1302, 1310, 1319, 1340, 1345, 1356, 1375, 1392, 1401, 1402, 1416, 1427, 1437, 1459, 1495, 1504, 1510, 1569, 1584, 1663, 1666, 1731, 2996, 3007, 3032, 3054, 3076, 3086, 3096, 3122, 3137, 3158, 3159, 3477, 3495, 3515, 3584, 3585, 3627, 3637
Zero-point energy: 8.375 eV
Entropy at 298.15 K (vibrations below 60 cm^-1 counted as 60): 620.2 J/(mol K)
Rotational constants (GHz): 0.412, 0.131, 0.107

38
NN[C@@H]1[C@@H](N)[C@H](Cl)CC[C@@H](NC(=O)[C@@H](F)Br)[C@]1(O)CF C10H18BrClF2N4O2
N -1.4431 0.7292 -3.1151
N -1.5371 -0.1731 -2.0035
C -0.2130 -0.5774 -1.5298
C -0.3660 -2.0638 -1.1406
N -0.3484 -2.7746 -2.4141
C 0.5823 -2.5754 -0.0455
Cl 0.6334 -4.3819 -0.1082
C 0.0806 -2.2163 1.3455
C 0.2619 -0.7692 1.7785
C -0.3355 0.3130 0.8785
N -0.3085 1.5769 1.6275
C 0.8089 2.1718 2.0450
O 1.9552 1.8234 1.7816
C 0.6000 3.3913 2.9284
F -0.6513 3.9117 2.7835
Br 0.8516 2.8617 4.7692
C 0.3525 0.4225 -0.5025
O 1.7402 0.1354 -0.4382
C 0.2575 1.8513 -1.0515
F -1.0154 2.3937 -0.9120
H -1.5965 0.2232 -3.9794
H -2.1781 1.4145 -3.0112
H -1.9969 -1.0168 -2.3201
H 0.5119 -0.5429 -2.3522
H -1.3744 -2.1933 -0.7304
H 0.5745 -2.7109 -2.8278
H -0.5289 -3.7579 -2.2638
H 1.6052 -2.2501 -0.2104
H 0.6047 -2.8384 2.0698
H -0.9743 -2.4990 1.3991
H -0.2096 -0.6612 2.7569
H 1.3206 -0.5616 1.9188
H -1.3918 0.1185 0.6875
H -1.1772 2.0521 1.8020
H 1.3410 4.1525 2.7107
H 2.1047 0.6786 0.2798
H 0.9478 2.4863 -0.4990
H 0.5114 1.8562 -2.1069

## NN[C@@H]1[C@@H](NS(=O)(=O)c2ccccn2)CNCN1C=O, C10H16N6O3S

Frequencies (harmonic, cm-1): 18, 28, 36, 64, 96, 107, 131, 154, 167, 212, 232, 248, 264, 282, 294, 312, 319, 370, 382, 403, 408, 420, 440, 481, 503, 533, 540, 554, 576, 617, 625, 677, 707, 753, 755, 789, 799, 828, 897, 916, 925, 970, 975, 991, 1009, 1012, 1022, 1023, 1042, 1063, 1076, 1108, 1112, 1150, 1153, 1158, 1166, 1172, 1183, 1215, 1217, 1272, 1282, 1289, 1316, 1333, 1336, 1352, 1368, 1371, 1389, 1401, 1411, 1440, 1457, 1464, 1469, 1490, 1492, 1500, 1505, 1543, 1616, 1626, 1672, 1728, 2976, 3032, 3041, 3053, 3076, 3126, 3133, 3181, 3199, 3215, 3230, 3460, 3501, 3512, 3521, 3580
Zero-point energy: 7.912 eV
Entropy at 298.15 K (vibrations below 60 cm^-1 counted as 60): 570.6 J/(mol K)
Rotational constants (GHz): 0.476, 0.254, 0.198

36
NN[C@@H]1[C@@H](NS(=O)(=O)c2ccccn2)CNCN1C=O C10H16N6O3S
N -1.9887 -2.4015 -0.4663
N -1.0940 -1.2890 -0.4502
C -1.6855 -0.1864 0.2427
C -0.7741 1.0397 0.1858
N -0.4357 1.3079 -1.2164
S 1.0472 1.8662 -1.5749
O 1.0475 2.2275 -2.9537
O 1.3938 2.7959 -0.5511
C 2.1504 0.4660 -1.4419
C 2.9818 0.1498 -2.5066
C 3.8348 -0.9372 -2.3507
C 3.8042 -1.6481 -1.1600
C 2.9193 -1.2476 -0.1629
N 2.1015 -0.2025 -0.2909
C -1.4950 2.2417 0.8029
N -1.9555 1.9853 2.1632
C -2.7165 0.7640 2.2403
N -2.0214 -0.3878 1.6667
C -1.4443 -1.3030 2.4757
O -0.6817 -2.1992 2.1474
H -1.7747 -2.9436 -1.2909
H -1.8042 -2.9786 0.3491
H -0.2267 -1.5387 0.0118
H -2.6347 0.0329 -0.2559
H 0.1274 0.8147 0.7583
H -0.7065 0.5522 -1.8376
H 2.9471 0.7375 -3.4105
H 4.5060 -1.2229 -3.1476
H 4.4474 -2.5003 -0.9997
H 2.8592 -1.7846 0.7747
H -2.3608 2.4814 0.1805
H -0.8321 3.1032 0.7978
H -1.1641 1.9394 2.7929
H -3.6431 0.9042 1.6809
H -2.9636 0.5405 3.2755
H -1.7647 -1.1788 3.5216

## NN[C@@H]1[C@H](NS(=O)(=O)c2ccccn2)CNCN1C=O, C10H16N6O3S

Frequencies (harmonic, cm-1): 18, 25, 37, 42, 80, 93, 110, 140, 180, 189, 220, 229, 260, 284, 301, 312, 322, 358, 364, 373, 406, 415, 434, 493, 525, 532, 556, 586, 614, 621, 634, 683, 726, 751, 754, 780, 790, 810, 888, 920, 930, 942, 952, 978, 988, 1003, 1009, 1021, 1026, 1063, 1064, 1110, 1126, 1139, 1157, 1159, 1167, 1179, 1188, 1212, 1215, 1267, 1278, 1290, 1301, 1317, 1318, 1334, 1360, 1372, 1391, 1399, 1414, 1432, 1444, 1460, 1463, 1490, 1493, 1501, 1504, 1525, 1615, 1628, 1679, 1752, 2966, 3030, 3043, 3046, 3071, 3119, 3156, 3180, 3201, 3215, 3224, 3440, 3526, 3533, 3538, 3569
Zero-point energy: 7.896 eV
Entropy at 298.15 K (vibrations below 60 cm^-1 counted as 60): 577.9 J/(mol K)
Rotational constants (GHz): 0.446, 0.234, 0.201

36
NN[C@@H]1[C@H](NS(=O)(=O)c2ccccn2)CNCN1C=O C10H16N6O3S
N 0.0194 -0.1308 3.5409
N -0.7635 0.1176 2.3820
C -0.2608 -0.5088 1.1750
C -1.1680 -0.1564 -0.0088
N -1.4347 1.2785 -0.0193
S -1.1315 2.1153 -1.3677
O -1.3996 3.4835 -1.0810
O -1.7610 1.4381 -2.4560
C 0.6257 1.9520 -1.6528
C 1.0939 1.8776 -2.9580
C 2.4687 1.8075 -3.1419
C 3.2936 1.8065 -2.0250
C 2.7127 1.8716 -0.7638
N 1.3932 1.9435 -0.5667
C -2.4702 -0.9611 0.0194
N -2.2398 -2.3953 0.1236
C -1.3926 -2.7181 1.2444
N -0.1430 -1.9559 1.2581
C 1.0516 -2.5785 1.0541
O 1.2135 -3.7769 0.9661
H 0.7682 0.5480 3.5575
H 0.4318 -1.0591 3.4978
H -1.7035 -0.1922 2.5899
H 0.7359 -0.1009 0.9969
H -0.6258 -0.4326 -0.9178
H -1.1605 1.7608 0.8286
H 0.3972 1.8670 -3.7825
H 2.8856 1.7486 -4.1366
H 4.3674 1.7494 -2.1224
H 3.3266 1.8641 0.1271
H -3.0384 -0.7396 -0.8817
H -3.0807 -0.6427 0.8686
H -1.8318 -2.7512 -0.7317
H -1.9419 -2.4989 2.1625
H -1.1234 -3.7693 1.2345
H 1.8855 -1.8614 0.9868